Vibrations, calculated (gas phase, harmonic)

C[C@@H]1CC[C@@H](NO)[C@@H](C(=O)O[C@@H](C)P(C)C)C1, C12H24NO3P:

Frequencies (harmonic, cm-1): 13, 36, 56, 70, 88, 106, 114, 141, 167, 183, 193, 211, 221, 232, 234, 248, 258, 268, 276, 291, 306, 325, 347, 367, 416, 432, 447, 468, 516, 561, 612, 663, 696, 714, 732, 789, 792, 829, 842, 863, 873, 892, 904, 914, 936, 944, 970, 976, 986, 1021, 1037, 1047, 1051, 1088, 1098, 1113, 1137, 1148, 1161, 1199, 1208, 1243, 1250, 1267, 1288, 1304, 1316, 1323, 1332, 1333, 1340, 1350, 1364, 1378, 1388, 1398, 1409, 1413, 1414, 1424, 1462, 1471, 1480, 1484, 1485, 1494, 1496, 1503, 1505, 1505, 1507, 1509, 1769, 2997, 3008, 3022, 3026, 3030, 3034, 3035, 3044, 3053, 3062, 3070, 3083, 3088, 3098, 3108, 3109, 3115, 3122, 3123, 3129, 3132, 3134, 3479, 3842
Zero-point energy: 224.4 kcal/mol
Entropy at 298.15 K (vibrations below 60 cm^-1 counted as 60): 601.9 J/(mol K)
Rotational constants (GHz): 0.596, 0.270, 0.207

C[C@@H]1CC[C@@H](NO)[C@@H](C(=O)O[C@H](C)P(C)C)C1, C12H24NO3P:

Frequencies (harmonic, cm-1): 24, 37, 60, 62, 88, 107, 115, 133, 171, 183, 190, 200, 210, 227, 232, 239, 260, 266, 279, 301, 319, 335, 349, 368, 414, 438, 471, 491, 502, 536, 606, 670, 678, 716, 732, 791, 793, 827, 844, 866, 878, 894, 903, 914, 921, 946, 969, 974, 982, 1022, 1036, 1050, 1059, 1085, 1091, 1114, 1136, 1138, 1161, 1203, 1208, 1239, 1258, 1274, 1289, 1290, 1312, 1320, 1328, 1333, 1338, 1347, 1361, 1379, 1389, 1398, 1406, 1410, 1414, 1423, 1465, 1471, 1476, 1483, 1486, 1494, 1498, 1504, 1506, 1506, 1508, 1518, 1765, 2990, 3010, 3022, 3025, 3029, 3033, 3036, 3044, 3050, 3069, 3070, 3073, 3090, 3098, 3101, 3106, 3123, 3124, 3126, 3126, 3131, 3132, 3486, 3844
Zero-point energy: 224.4 kcal/mol
Entropy at 298.15 K (vibrations below 60 cm^-1 counted as 60): 602.9 J/(mol K)
Rotational constants (GHz): 0.579, 0.294, 0.223